## Computed conformers (gas phase, atoms numbered as in the SMILES, hydrogens last, from a machine-learned potential, ±0.4 kJ/mol)

### CC(C)(C)[C@@H]1CCC[C@@H](S)[C@H]2CCCN[C@@]2(CN)O1

| conformer | shape | energy above the lowest (kJ/mol) |
| --- | --- | --- |
| 1 | C1-C2-C5-C6 180°; C8-C9-S10-H37 63°; N15-C16-C17-N18 -62°; C16-C17-N18-H48 44°; C9 on C11 equatorial; C17 on C16 equatorial; O19 on C16 axial | 0.00 |
| 2 | C1-C2-C5-C6 60°; C8-C9-S10-H37 -177°; N15-C16-C17-N18 -60°; C16-C17-N18-H48 43°; C9 on C11 equatorial; C17 on C16 equatorial; O19 on C16 axial | 0.26 |
| 3 | C1-C2-C5-C6 179°; C8-C9-S10-H37 56°; N15-C16-C17-N18 -66°; C16-C17-N18-H48 60°; C9 on C11 equatorial; C17 on C16 equatorial; O19 on C16 axial | 7.38 |
| 4 | C1-C2-C5-C6 -64°; C8-C9-S10-H37 108°; N15-C16-C17-N18 53°; C16-C17-N18-H48 74°; C9 on C11 axial; C17 on C16 axial; O19 on C16 equatorial | 14.00 |
| 5 | C1-C2-C5-C6 -178°; C8-C9-S10-H37 -177°; N15-C16-C17-N18 51°; C16-C17-N18-H48 -161°; C9 on C11 axial; C17 on C16 axial; O19 on C16 equatorial | 15.17 |

### CC(C)(C)[C@@H]1CCC[C@@H](S)[C@H]2CCCN[C@]2(CN)O1

| conformer | shape | energy above the lowest (kJ/mol) |
| --- | --- | --- |
| 1 | C1-C2-C5-C6 -55°; C8-C9-S10-H37 -56°; N15-C16-C17-N18 -47°; C16-C17-N18-H48 38°; C9 on C11 equatorial; C17 on C16 axial; O19 on C16 equatorial; hydrogen bond N18-H···N15 2.22 Å | 0.00 |
| 2 | C1-C2-C5-C6 68°; C8-C9-S10-H37 -59°; N15-C16-C17-N18 -39°; C16-C17-N18-H48 -95°; C9 on C11 equatorial; C17 on C16 axial; O19 on C16 equatorial; hydrogen bond N18-H···N15 2.21 Å | 5.67 |
| 3 | C1-C2-C5-C6 61°; C8-C9-S10-H37 60°; N15-C16-C17-N18 -43°; C16-C17-N18-H48 -170°; C9 on C11 equatorial; C17 on C16 axial; O19 on C16 equatorial | 11.72 |
| 4 | C1-C2-C5-C6 -173°; C8-C9-S10-H37 -161°; N15-C16-C17-N18 61°; C16-C17-N18-H48 93°; C9 on C11 equatorial; C17 on C16 axial; O19 on C16 axial | 18.35 |
| 5 | C1-C2-C5-C6 -53°; C8-C9-S10-H37 111°; N15-C16-C17-N18 58°; C16-C17-N18-H48 177° | 18.68 |

### COC[C@@H](C)[C@@H]1CCC[C@@H]1C(=O)OC

| conformer | shape | energy above the lowest (kJ/mol) |
| --- | --- | --- |
| 1 | C1-O2-C3-C4 179°; O2-C3-C4-C5 -65°; C3-C4-C6-C7 180°; C9-C10-C11-O12 -39°; C10-C11-O13-C14 178° | 0.00 |
| 2 | C1-O2-C3-C4 174°; O2-C3-C4-C5 166°; C3-C4-C6-C7 176°; C9-C10-C11-O12 -83°; C10-C11-O13-C14 180° | 0.15 |
| 3 | C1-O2-C3-C4 -179°; O2-C3-C4-C5 67°; C3-C4-C6-C7 -172°; C9-C10-C11-O12 -38°; C10-C11-O13-C14 175° | 1.55 |
| 4 | C1-O2-C3-C4 78°; O2-C3-C4-C5 59°; C3-C4-C6-C7 -176°; C9-C10-C11-O12 -32°; C10-C11-O13-C14 177° | 3.66 |

### COC[C@@H](C)[C@H]1CCC[C@H]1C(=O)OC

| conformer | shape | energy above the lowest (kJ/mol) |
| --- | --- | --- |
| 1 | C1-O2-C3-C4 -179°; O2-C3-C4-C5 -66°; C3-C4-C6-C7 53°; C9-C10-C11-O12 40°; C10-C11-O13-C14 -178° | 0.00 |
| 2 | C1-O2-C3-C4 -179°; O2-C3-C4-C5 -65°; C3-C4-C6-C7 58°; C9-C10-C11-O12 72°; C10-C11-O13-C14 178° | 0.97 |
| 3 | C1-O2-C3-C4 180°; O2-C3-C4-C5 -66°; C3-C4-C6-C7 54°; C9-C10-C11-O12 -138°; C10-C11-O13-C14 179° | 3.20 |
| 4 | C1-O2-C3-C4 179°; O2-C3-C4-C5 60°; C3-C4-C6-C7 57°; C9-C10-C11-O12 -132°; C10-C11-O13-C14 179° | 5.66 |
| 5 | C1-O2-C3-C4 -179°; O2-C3-C4-C5 178°; C3-C4-C6-C7 -179°; C9-C10-C11-O12 39°; C10-C11-O13-C14 -179° | 7.99 |